Proton affinities, computed (isolated molecules, 298.15 K, machine-learned potential, ±0.02 eV)

**C=CCC(O)C(=O)CO**

ion formed: atom, proton affinity (eV)
- C=CCC(O)C(=[OH+])CO: O, 8.658
- C=CCC([OH2+])C(=O)CO: O, 8.526

**CC(=O)NC(O)C(=O)CO**

- CC(=[OH+])NC(O)C(=O)CO: O, 9.248